# Conformers (computed, isolated molecules, atoms numbered as in the SMILES, hydrogens last, ±0.1 kcal/mol)

## CC(=O)N[C@H]1[C@H](/C(=C/[N+](=O)[O-])N(C)C)CCO[C@@H]1C(=O)O

conformer	shape	relative energy (kcal/mol)
1	C1-C2-N4-C5 -175°; C2-N4-C5-C6 -59°; C5-C6-C7-C8 -50°; C7-C8-N9-O10 167°; C6-C7-N12-C13 150°; N4 on C5 equatorial; C7 on C6 equatorial; C19 on C18 equatorial	0.00
2	C1-C2-N4-C5 -176°; C2-N4-C5-C6 -56°; C5-C6-C7-C8 -60°; C7-C8-N9-O10 -167°; C6-C7-N12-C13 -150°; N4 on C5 equatorial; C7 on C6 equatorial; C19 on C18 equatorial	0.10
3	C1-C2-N4-C5 -179°; C2-N4-C5-C6 76°; C5-C6-C7-C8 -131°; C7-C8-N9-O10 -161°; C6-C7-N12-C13 -153°; N4 on C5 axial; C7 on C6 axial; C19 on C18 axial	1.98
4	C1-C2-N4-C5 -174°; C2-N4-C5-C6 172°; C5-C6-C7-C8 -81°; C7-C8-N9-O10 35°; C6-C7-N12-C13 -149°; hydrogen bond O21-H···O3 1.72 Å	2.99
5	C1-C2-N4-C5 175°; C2-N4-C5-C6 132°; C5-C6-C7-C8 -23°; C7-C8-N9-O10 159°; C6-C7-N12-C13 147°; N4 on C5 equatorial; C7 on C6 equatorial; C19 on C18 equatorial	3.97

## CC(=O)N[C@H]1[C@H](C(=O)O)OCC[C@H]1/C(=C\[N+](=O)[O-])N(C)C

conformer	shape	relative energy (kcal/mol)
1	C1-C2-N4-C5 179°; C2-N4-C5-C6 73°; C5-C6-C7-O8 -132°; C6-C7-O9-H28 174°; C12-C13-C14-C15 22°; N4 on C5 axial; C7 on C6 axial; C14 on C13 equatorial; hydrogen bond N4-H···O18 1.90 Å	0.00
2	C1-C2-N4-C5 168°; C2-N4-C5-C6 144°; C5-C6-C7-O8 -130°; C6-C7-O9-H28 175°; C12-C13-C14-C15 26°; N4 on C5 axial; C7 on C6 axial; C14 on C13 equatorial	0.98
3	C1-C2-N4-C5 176°; C2-N4-C5-C6 71°; C5-C6-C7-O8 -29°; C6-C7-O9-H28 178°; C12-C13-C14-C15 29°; hydrogen bond N4-H···O18 1.84 Å	2.14

## CC(=O)N[C@H]1[C@@H](C(=O)O)OCC[C@@H]1/C(=C/[N+](=O)[O-])N(C)C

conformer	shape	relative energy (kcal/mol)
1	C1-C2-N4-C5 -178°; C2-N4-C5-C6 163°; C5-C6-C7-O8 -52°; C6-C7-O9-H28 1°; C12-C13-C14-C15 5°; N4 on C5 axial; C7 on C6 equatorial; C14 on C13 axial; hydrogen bond O9-H···O10 1.92 Å	0.00
2	C1-C2-N4-C5 172°; C2-N4-C5-C6 123°; C5-C6-C7-O8 -13°; C6-C7-O9-H28 178°; C12-C13-C14-C15 -65°; N4 on C5 equatorial; C7 on C6 axial; C14 on C13 equatorial; hydrogen bond N4-H···O8 2.23 Å	1.49
3	C1-C2-N4-C5 -173°; C2-N4-C5-C6 143°; C5-C6-C7-O8 103°; C6-C7-O9-H28 177°; C12-C13-C14-C15 -14°; N4 on C5 axial; C7 on C6 equatorial; C14 on C13 axial	1.66
4	C1-C2-N4-C5 169°; C2-N4-C5-C6 132°; C5-C6-C7-O8 -10°; C6-C7-O9-H28 179°; C12-C13-C14-C15 150°; N4 on C5 equatorial; C7 on C6 axial; C14 on C13 equatorial; hydrogen bond N4-H···O8 2.13 Å	3.82
5	C1-C2-N4-C5 174°; C2-N4-C5-C6 76°; C5-C6-C7-O8 -107°; C6-C7-O9-H28 178°; C12-C13-C14-C15 -49°; N4 on C5 equatorial; C7 on C6 axial; C14 on C13 equatorial	5.66

## CC(=O)N[C@H]1[C@](C)(/C(C)=N/O)N[C@@]2(P(C)C)C[C@@]12C

conformer	shape	relative energy (kcal/mol)
1	C1-C2-N4-C5 174°; C2-N4-C5-C6 93°; C5-C6-C8-C9 179°; C8-N10-O11-H31 -177°; N12-C13-P14-C15 55°	0.00
2	C1-C2-N4-C5 176°; C2-N4-C5-C6 138°; C5-C6-C8-C9 -167°; C8-N10-O11-H31 178°; N12-C13-P14-C15 49°	0.88
3	C1-C2-N4-C5 177°; C2-N4-C5-C6 121°; C5-C6-C8-C9 -59°; C8-N10-O11-H31 179°; N12-C13-P14-C15 156°	1.79
4	C1-C2-N4-C5 11°; C2-N4-C5-C6 92°; C5-C6-C8-C9 -62°; C8-N10-O11-H31 -179°; N12-C13-P14-C15 179°	3.72

## CC(=O)N[C@H]1[C@H](C)[C@](/C=N\O)(C(N)=O)[C@H]1O

conformer	shape	relative energy (kcal/mol)
1	C1-C2-N4-C5 172°; C2-N4-C5-C6 -48°; C6-C8-C9-N10 -52°; C9-N10-O11-H27 176°; C6-C8-C12-N13 100°; hydrogen bond N13-H···O11 2.06 Å; hydrogen bond O16-H···O3 1.81 Å	0.00
2	C1-C2-N4-C5 174°; C2-N4-C5-C6 73°; C6-C8-C9-N10 171°; C9-N10-O11-H27 176°; C6-C8-C12-N13 91°; hydrogen bond O16-H···O11 2.10 Å	1.66
3	C1-C2-N4-C5 -177°; C2-N4-C5-C6 -149°; C6-C8-C9-N10 -50°; C9-N10-O11-H27 176°; C6-C8-C12-N13 98°; hydrogen bond N13-H···O11 2.06 Å; hydrogen bond O16-H···O3 1.99 Å	1.67
4	C1-C2-N4-C5 -174°; C2-N4-C5-C6 -171°; C6-C8-C9-N10 -55°; C9-N10-O11-H27 179°; C6-C8-C12-N13 88°; hydrogen bond N13-H···O11 1.98 Å; hydrogen bond O16-H···O3 1.98 Å	1.78
5	C1-C2-N4-C5 178°; C2-N4-C5-C6 91°; C6-C8-C9-N10 -49°; C9-N10-O11-H27 176°; C6-C8-C12-N13 90°; hydrogen bond N13-H···O11 2.04 Å	3.26

## CC(=O)N[C@H]1[C@H](C)[C@@](/C=N/O)(C(N)=O)[C@H]1O

conformer	shape	relative energy (kcal/mol)
1	C1-C2-N4-C5 169°; C2-N4-C5-C6 -48°; C6-C8-C9-N10 -90°; C9-N10-O11-H27 177°; C6-C8-C12-N13 114°; hydrogen bond N13-H···O16 1.93 Å; hydrogen bond O16-H···O3 1.75 Å	0.00
2	C1-C2-N4-C5 -180°; C2-N4-C5-C6 91°; C6-C8-C9-N10 86°; C9-N10-O11-H27 180°; C6-C8-C12-N13 -77°; hydrogen bond N13-H···N10 2.08 Å; hydrogen bond O16-H···O14 1.76 Å	0.45
3	C1-C2-N4-C5 179°; C2-N4-C5-C6 123°; C6-C8-C9-N10 104°; C9-N10-O11-H27 -179°; C6-C8-C12-N13 -107°; hydrogen bond N4-H···O14 2.06 Å; hydrogen bond N13-H···N10 1.95 Å; hydrogen bond O16-H···O14 1.99 Å	0.52
4	C1-C2-N4-C5 -175°; C2-N4-C5-C6 -145°; C6-C8-C9-N10 -96°; C9-N10-O11-H27 178°; C6-C8-C12-N13 118°; hydrogen bond N13-H···O16 1.93 Å; hydrogen bond O16-H···O3 1.91 Å	0.98